**Computed enthalpies of isomers (gas phase, 298.15 K)**

**C19H32N2OSSi (±0.3 kcal/mol)**

| isomer | ΔH relative to the lowest isomer listed (kcal/mol) |
| --- | --- |
| C=Cc1ccccc1CS[C@H]1C[C@H]([Si](C)(C)C)C[C@@H](NO)CCN1 | 1.2 |
| C=Cc1ccccc1CS[C@H]1C[C@@H]([Si](C)(C)C)C[C@H](NO)CCN1 | 0.0 |
| C=Cc1ccccc1CS[C@H]1C[C@H]([Si](C)(C)C)C[C@H](NO)CCN1 | 1.7 |
| C=Cc1ccccc1CS[C@H]1C[C@@H]([Si](C)(C)C)C[C@@H](NO)CCN1 | 0.7 |

**C8H17OP (±0.2 kcal/mol)**

| isomer | ΔH relative to the lowest isomer listed (kcal/mol) |
| --- | --- |
| CO[C@H]1CCC[C@@H]1P(C)C | 0.0 |
| CO[C@H]1CCC[C@H]1P(C)C | 1.4 |

**C6H7BN6O2S (±0.7 kcal/mol)**

| isomer | ΔH relative to the lowest isomer listed (kcal/mol) |
| --- | --- |
| OB(O)c1nncc(Nc2c[nH]c(S)n2)n1 | 23.1 |
| Nc1nsc(/C=C\c2nc(B(O)O)n[nH]2)n1 | 0.0 |

**C7H10O5 (±0.2 kcal/mol)**

| isomer | ΔH relative to the lowest isomer listed (kcal/mol) |
| --- | --- |
| COC(=O)[C@H]1C[C@H](C(=O)O)CO1 | 0.7 |
| COC(=O)[C@H]1C[C@@H](C(=O)O)CO1 | 0.0 |

**C5H7ClF2O (±0.19 kcal/mol)**

| isomer | ΔH relative to the lowest isomer listed (kcal/mol) |
| --- | --- |
| O[C@@H]1[C@H](C(F)F)C[C@H]1Cl | 1.2 |
| O[C@H]1[C@@H](Cl)C[C@H]1C(F)F | 1.7 |
| O[C@H]1[C@H](C(F)F)C[C@H]1Cl | 0.1 |
| O[C@H]1[C@H](Cl)C[C@@H]1C(F)F | 0.0 |

**C11H18N4S2 (±0.3 kcal/mol)**

| isomer | ΔH relative to the lowest isomer listed (kcal/mol) |
| --- | --- |
| N[C@H]1CC[C@H]2C[C@]2(CCc2nnsn2)[C@@H](S)C1 | 13.7 |
| N[C@H]1CC[C@H]2C[C@@]2(CCc2nnsn2)[C@@H](S)C1 | 0.9 |
| N[C@H]1CC[C@@H]2C[C@]2(CCc2nnsn2)[C@H](S)C1 | 0.0 |
| N[C@H]1CC[C@H]2C[C@]2(CCc2nnsn2)[C@H](S)C1 | 14.1 |

**C14H20N2O (±0.3 kcal/mol)**

| isomer | ΔH relative to the lowest isomer listed (kcal/mol) |
| --- | --- |
| C=CC#C[C@H]1CC[C@@]2(N)CCCCN[C@@]12C=O | 0.0 |
| C=CC#C[C@H]1CC[C@@]2(N)CCCCN[C@]12C=O | 1.0 |
| C=CC#C[C@H]1CC[C@]2(N)CCCCN[C@@]12C=O | 2.8 |
| C=CC#C[C@H]1CC[C@]2(N)CCCCN[C@]12C=O | 0.6 |

**C7H7Cl (±0.18 kcal/mol)**

| isomer | ΔH relative to the lowest isomer listed (kcal/mol) |
| --- | --- |
| C#C/C(=C\Cl)C1CC1 | 2.0 |
| C#C/C(=C/Cl)C1CC1 | 0.0 |